# Electron affinities of radicals, computed (gas phase, 298.15 K, from a machine-learned potential, ±2 kJ/mol)

radical: anion | electron affinity (kJ/mol)
CC(C)(C)[C](O)C(=O)OCS: CC(C)(C)[C-](O)C(=O)OCS | 149
CC(C)(C)[C](O)C(=O)OCO: CC(C)(C)[C-](O)C(=O)OCO | 156
CC(C)(C)[C](O)C(=O)OC[N+](=O)[O-]: CC(C)(C)[C-](O)C(=O)OC[N+](=O)[O-] | 175
CC(C)(C)C([O])C(=O)OCS: CC(C)(C)C([O-])C(=O)OCS | 252
CC(C)(C)C([O])C(=O)OCO: CC(C)(C)C([O-])C(=O)OCO | 252
CC(C)(C)C(O)C(=O)OC[S]: CC(C)(C)C(O)C(=O)OC[S-] | 264
CC(C)(C)C([O])C(=O)OC[N+](=O)[O-]: CC(C)(C)C([O-])C(=O)OC[N+](=O)[O-] | 279